Computed reaction enthalpies from bond strengths (isolated molecules, 298.15 K, bond dissociation enthalpies in kJ/mol, ±2 kJ/mol)

NC(Cl)CC(F)F + ClCl (chlorine) -> FC(F)Cl + NC(Cl)CCl: ΔH -69.1 kJ/mol
  broken: C-C in NC(Cl)CC(F)F 398.2, Cl-Cl in ClCl (chlorine) 242.0
  formed: C-Cl in FC(F)Cl 360.9, C-Cl in NC(Cl)CCl 348.4

NC(F)Cc1ccncc1 + N (ammonia) -> NN (hydrazine) + FCCc1ccncc1: ΔH 161.9 kJ/mol
  broken: N-C in NC(F)Cc1ccncc1 404.9, N-H in N (ammonia) 448.6
  formed: N-N in NN (hydrazine) 273.5, C-H in FCCc1ccncc1 418.1

NC(N)CCl + F (hydrogen fluoride) -> NF + NCCCl: ΔH 240.5 kJ/mol
  broken: N-C in NC(N)CCl 337.0, F-H in F (hydrogen fluoride) 570.3
  formed: N-F in NF 291.8, C-H in NCCCl 375.0

NC(O)CB(O)O + Cl (hydrogen chloride) -> NC(O)C(Cl)B(O)O + [H][H] (hydrogen): ΔH 68.4 kJ/mol
  broken: C-H in NC(O)CB(O)O 407.3, Cl-H in Cl (hydrogen chloride) 431.1
  formed: C-Cl in NC(O)C(Cl)B(O)O 334.6, H-H in [H][H] (hydrogen) 435.4